Enthalpies of isomers, calculated (isolated molecules, 298.15 K):

**C4H4BF2N3O4 (±1 kJ/mol)**

isomer	relative enthalpy (kJ/mol)
O/N=C\OB(O)c1nnoc1C(F)F	0
O/N=C/OB(O)c1nnoc1C(F)F	9

**C11H23N3O3 (±1.1 kJ/mol)**

isomer	relative enthalpy (kJ/mol)
CN[C@]1(OCC(N)=O)CCC[C@H](CO)[C@@]1(C)N	0
CN[C@]1(OCC(N)=O)CCC[C@@H](CO)[C@@]1(C)N	4
CN[C@]1(OCC(N)=O)CCC[C@@H](CO)[C@]1(C)N	12
CN[C@]1(OCC(N)=O)CCC[C@H](CO)[C@]1(C)N	14

**C12H14OS (±1 kJ/mol)**

isomer	relative enthalpy (kJ/mol)
OCC/C=C/C=C/C=C/c1cccs1	0
OCC/C=C/C=C\C=C\c1cccs1	11
OCC/C=C/C=C/C=C\c1cccs1	17
OCC/C=C/C=C\C=C/c1cccs1	18

**C4H5F2NO3 (±0.8 kJ/mol)**

isomer	relative enthalpy (kJ/mol)
O=[N+]([O-])/C=C/[C@H](O)C(F)F	0
O=[N+]([O-])/C=C\[C@H](O)C(F)F	9

**C16H31N3O4 (±1.4 kJ/mol)**

isomer	relative enthalpy (kJ/mol)
CO[C@H]1CC[C@H](N(C)C)[C@@H](NO)[C@@H](/C=N/[C@H]2CCO[C@@H]2OC)C1	0
CO[C@H]1CC[C@H](N(C)C)[C@@H](NO)[C@@H](/C=N/[C@@H]2CCO[C@H]2OC)C1	5
CO[C@H]1CC[C@H](N(C)C)[C@@H](NO)[C@@H](/C=N/[C@H]2CCO[C@H]2OC)C1	7
CO[C@H]1CC[C@H](N(C)C)[C@H](NO)[C@@H](/C=N/[C@H]2CCO[C@H]2OC)C1	9

**C9H8F2O2S (±3 kJ/mol)**

isomer	relative enthalpy (kJ/mol)
Cc1c(C(=O)O)ccc(C(F)F)c1S	0
O=C(Cc1cccs1)C(=O)CC(F)F	110